Bond dissociation enthalpy by substituent (computed, isolated molecules, 298.15 K, ±0.5 kcal/mol)

substituent,molecule,product,bond dissociation enthalpy (kcal/mol)
dihydroxyboryl,OB(O)COCOc1ccccc1,OB(O)[CH]OCOc1ccccc1 + [H],89.7
methoxycarbonyl,COC(=O)COCOc1ccccc1,COC(=O)[CH]OCOc1ccccc1 + [H],90.9
mercapto,SCOCOc1ccccc1,S[CH]OCOc1ccccc1 + [H],94.7
carboxymethyl,O=C(O)CCOCOc1ccccc1,O=C(O)C[CH]OCOc1ccccc1 + [H],97.2
H,COCOc1ccccc1,[CH2]OCOc1ccccc1 + [H],97.6
chloro,ClCOCOc1ccccc1,Cl[CH]OCOc1ccccc1 + [H],98.1
phenoxy,c1ccc(OCOCOc2ccccc2)cc1,[CH](OCOc1ccccc1)Oc1ccccc1 + [H],99.1

substituent,molecule,product,bond dissociation enthalpy (kcal/mol)
dihydroxyboryl,C=CCC(=O)OCB(O)O,C=C[CH]C(=O)OCB(O)O + [H],81.3
cyano,C=CCC(=O)OCC#N,C=C[CH]C(=O)OCC#N + [H],81.3
hydroxy,C=CCC(=O)OCO,C=C[CH]C(=O)OCO + [H],81.3
acetamido,C=CCC(=O)OCNC(C)=O,C=C[CH]C(=O)OCNC(C)=O + [H],81.4
methoxy,C=CCC(=O)OCOC,C=C[CH]C(=O)OCOC + [H],81.4
ethynyl,C#CCOC(=O)CC=C,C#CCOC(=O)[CH]C=C + [H],81.4
mercapto,C=CCC(=O)OCS,C=C[CH]C(=O)OCS + [H],81.4
benzyl,C=CCC(=O)OCCc1ccccc1,C=C[CH]C(=O)OCCc1ccccc1 + [H],81.4
isopropyl,C=CCC(=O)OCC(C)C,C=C[CH]C(=O)OCC(C)C + [H],81.4
H,C=CCC(=O)OC,C=C[CH]C(=O)OC + [H],81.4
fluoro,C=CCC(=O)OCF,C=C[CH]C(=O)OCF + [H],81.4
cyclopropyl,C=CCC(=O)OCC1CC1,C=C[CH]C(=O)OCC1CC1 + [H],81.5
hydroxymethyl,C=CCC(=O)OCCO,C=C[CH]C(=O)OCCO + [H],81.5
4-aminophenyl,C=CCC(=O)OCc1ccc(N)cc1,C=C[CH]C(=O)OCc1ccc(N)cc1 + [H],81.6
carbamoyl,C=CCC(=O)OCC(N)=O,C=C[CH]C(=O)OCC(N)=O + [H],81.7
methylsulfonyl,C=CCC(=O)OCS(C)(=O)=O,C=C[CH]C(=O)OCS(C)(=O)=O + [H],81.8
acetoxy,C=CCC(=O)OCOC(C)=O,C=C[CH]C(=O)OCOC(C)=O + [H],82.2
nitro,C=CCC(=O)OC[N+](=O)[O-],C=C[CH]C(=O)OC[N+](=O)[O-] + [H],83.0
trifluoromethyl,C=CCC(=O)OCC(F)(F)F,C=C[CH]C(=O)OCC(F)(F)F + [H],83.1
dimethylamino,C=CCC(=O)OCN(C)C,C=C[CH]C(=O)OCN(C)C + [H],83.4